Computed geometry and vibrations (gas phase, Å, at the energy minimum)

C[Si](C)(C)/C=C/C=C\C=C/Cc1ccccc1, C16H22Si

Vibrational wavenumbers, cm⁻¹: 12, 18, 21, 28, 54, 86, 128, 142, 147, 153, 158, 172, 176, 190, 203, 220, 244, 274, 297, 339, 364, 389, 411, 470, 476, 529, 592, 615, 628, 663, 677, 701, 703, 710, 729, 753, 755, 764, 795, 804, 844, 854, 860, 865, 866, 890, 921, 941, 967, 973, 988, 1003, 1005, 1018, 1023, 1050, 1066, 1100, 1142, 1172, 1200, 1204, 1222, 1235, 1270, 1286, 1287, 1290, 1294, 1305, 1338, 1340, 1366, 1398, 1458, 1460, 1462, 1468, 1470, 1471, 1479, 1485, 1492, 1532, 1593, 1632, 1650, 1652, 1682, 3026, 3026, 3027, 3045, 3089, 3090, 3107, 3108, 3110, 3111, 3113, 3114, 3146, 3153, 3158, 3169, 3171, 3177, 3185, 3186, 3194, 3206
Zero-point energy: 8.981 eV
Entropy at 298.15 K (vibrations below 60 cm^-1 counted as 60): 609.8 J/(mol K)
Rotational constants (GHz): 1.186, 0.108, 0.105

39
C[Si](C)(C)/C=C/C=C\C=C/Cc1ccccc1 C16H22Si
H -0.13 4.70 3.87
C 0.75 4.06 3.88
H 1.24 -0.47 -0.50
H 1.05 6.18 1.43
H -1.72 -2.71 -0.32
H -2.86 -4.69 0.60
C -0.57 -2.42 -2.76
C 1.91 5.51 1.46
H 2.29 5.41 0.44
H 0.47 3.10 4.31
H -1.60 -0.07 -1.72
C -1.33 -4.82 -2.93
H -3.01 -6.77 -0.73
C -1.80 -3.61 -0.91
C -1.24 -3.64 -2.19
H -1.33 -1.66 -2.99
C -0.73 0.20 -1.13
C 2.91 2.70 2.18
H 1.15 1.35 0.51
C 0.47 -1.86 -1.84
H 1.49 4.52 4.53
C 0.39 -0.72 -1.13
C -2.44 -4.73 -0.39
H 2.65 1.72 2.57
H -0.89 -4.86 -3.92
H 2.68 5.97 2.07
H -0.83 3.62 0.93
C -2.52 -5.90 -1.14
H 3.69 3.12 2.82
H 1.36 -2.46 -1.73
H 3.34 2.57 1.19
C -1.96 -5.95 -2.41
H -0.10 -2.68 -3.71
C 0.23 1.92 0.41
Si 1.43 3.84 2.15
C -0.80 1.36 -0.44
H -2.02 -6.85 -3.00
H -1.71 1.95 -0.52
C 0.11 3.09 1.07

C[Si](C)(C)/C=C/C=C\C=C\Cc1ccccc1, C16H22Si

Vibrational wavenumbers, cm⁻¹: 16, 20, 21, 36, 61, 78, 123, 134, 153, 165, 170, 180, 182, 183, 203, 209, 226, 273, 289, 328, 336, 374, 411, 457, 473, 504, 600, 629, 641, 649, 675, 700, 702, 712, 727, 752, 769, 771, 793, 822, 823, 856, 860, 864, 866, 889, 930, 955, 967, 987, 1001, 1004, 1007, 1021, 1024, 1040, 1050, 1099, 1153, 1171, 1198, 1198, 1214, 1232, 1270, 1286, 1286, 1289, 1294, 1322, 1333, 1358, 1362, 1376, 1436, 1458, 1461, 1461, 1470, 1471, 1478, 1482, 1487, 1534, 1598, 1633, 1653, 1655, 1694, 3022, 3025, 3026, 3026, 3056, 3094, 3106, 3106, 3108, 3110, 3113, 3114, 3137, 3144, 3154, 3166, 3170, 3171, 3185, 3188, 3194, 3206
Zero-point energy: 8.972 eV
Entropy at 298.15 K (vibrations below 60 cm^-1 counted as 60): 610.2 J/(mol K)
Rotational constants (GHz): 0.559, 0.211, 0.170

39
C[Si](C)(C)/C=C/C=C\C=C\Cc1ccccc1 C16H22Si
C -2.28 1.81 -2.12
C -1.72 3.19 -2.31
H -3.34 2.31 -0.33
H 1.84 3.75 -0.18
C 1.27 -2.39 3.71
H -2.14 -1.30 -3.48
H 3.55 -3.20 0.52
H -4.16 0.01 0.06
H -1.55 3.38 -3.37
H 0.01 -3.56 0.93
C 2.34 -0.40 1.67
C -1.95 0.78 -3.00
H 0.43 -1.75 3.96
H -0.51 -1.88 1.00
C 1.43 2.75 -0.10
C 2.09 1.85 0.66
H -1.33 1.00 -3.86
C 0.35 -2.53 0.80
H -3.55 -1.81 -1.51
H 2.99 2.16 1.17
H 0.97 -3.42 3.90
C -2.41 -0.51 -2.78
H 4.06 -3.12 2.21
C -3.20 -0.80 -1.68
H 0.80 0.13 0.34
H -0.24 1.51 -0.74
H 2.09 -2.15 4.39
H 0.01 4.41 -1.66
H 2.91 -4.36 1.70
C 1.68 0.47 0.87
C -3.54 0.22 -0.80
C 0.20 2.50 -0.82
H 3.22 -0.03 2.18
C 3.21 -3.32 1.55
Si 1.79 -2.16 1.93
H 0.62 -2.41 -0.25
C -0.43 3.42 -1.57
C -3.08 1.52 -1.02
H -2.44 3.94 -1.98